Conformers of O=C(OCC1CC1)[C@H](O)C1CC1, calculated (isolated molecules, atoms numbered as in the SMILES, hydrogens last, ±0.004 eV):

conformer,shape,energy above the lowest (eV)
1,O1-C2-O3-C4 3°; C2-O3-C4-C5 78°; O3-C4-C5-C6 145°; O1-C2-C8-O9 8°; C2-C8-O9-H21 -6°; hydrogen bond O9-H···O1 2.03 Å,0.000
2,O1-C2-O3-C4 -1°; C2-O3-C4-C5 -95°; O3-C4-C5-C6 85°; O1-C2-C8-O9 7°; C2-C8-O9-H21 -5°; hydrogen bond O9-H···O1 2.02 Å,0.006
3,O1-C2-O3-C4 0°; C2-O3-C4-C5 180°; O3-C4-C5-C6 -83°; O1-C2-C8-O9 6°; C2-C8-O9-H21 -4°; hydrogen bond O9-H···O1 2.03 Å,0.013
4,O1-C2-O3-C4 1°; C2-O3-C4-C5 -179°; O3-C4-C5-C6 150°; O1-C2-C8-O9 6°; C2-C8-O9-H21 -4°; hydrogen bond O9-H···O1 2.03 Å,0.015
5,O1-C2-O3-C4 5°; C2-O3-C4-C5 94°; O3-C4-C5-C6 -84°; O1-C2-C8-O9 19°; C2-C8-O9-H21 -17°; hydrogen bond O9-H···O1 2.08 Å,0.040